Geometry, computed (gas phase, Å, at the energy minimum)

**C=CCC[C@H](C(=O)O)[Si](C)(C)C, C9H18O2Si**

Rotational constants (GHz): 1.180, 0.546, 0.474

30
C=CCC[C@H](C(=O)O)[Si](C)(C)C C9H18O2Si
C -2.7682 -2.1311 -1.6762
C -2.4483 -2.0173 -0.3880
C -2.5059 -0.7360 0.3817
C -1.1353 -0.2791 0.8924
C -0.1332 -0.0047 -0.2342
C 0.4743 -1.2606 -0.7601
O 0.7689 -2.2310 -0.1038
O 0.7471 -1.1878 -2.0827
Si 1.2677 1.1351 0.3774
C 2.6264 1.2170 -0.8965
C 0.5306 2.8320 0.6308
C 1.9258 0.4475 1.9795
H -2.6986 -3.0769 -2.1941
H -3.1102 -1.2758 -2.2451
H -2.0935 -2.8898 0.1503
H -3.1702 -0.8569 1.2414
H -2.9356 0.0452 -0.2503
H -0.7110 -1.0374 1.5521
H -1.2777 0.6221 1.4925
H -0.6171 0.5134 -1.0665
H 1.1748 -2.0229 -2.3093
H 3.1003 0.2449 -1.0352
H 2.2464 1.5423 -1.8652
H 3.3968 1.9221 -0.5797
H -0.2732 2.8211 1.3672
H 0.1284 3.2288 -0.3025
H 1.2929 3.5277 0.9851
H 2.2250 -0.5939 1.8537
H 1.1769 0.4873 2.7712
H 2.7956 1.0147 2.3141

**CC#C[C@H](C[Si](C)(C)C)C(=O)O, C9H16O2Si**

Rotational constants (GHz): 0.844, 0.575, 0.398

28
CC#C[C@H](C[Si](C)(C)C)C(=O)O C9H16O2Si
C 3.3182 0.2830 -1.9727
C 2.4463 0.3553 -0.8050
C 1.7198 0.4230 0.1544
C 0.8140 0.4914 1.2981
C -0.6493 0.7580 0.8766
Si -1.4079 -0.5336 -0.2749
C -3.2617 -0.4438 -0.0548
C -0.7872 -2.2268 0.2126
C -0.9842 -0.1813 -2.0579
C 1.2354 1.5810 2.2645
O 1.8343 2.5848 1.9953
O 0.7887 1.3063 3.5108
H 4.1880 -0.3382 -1.7686
H 3.6651 1.2758 -2.2518
H 2.7871 -0.1432 -2.8228
H 0.8495 -0.4536 1.8434
H -0.7038 1.7424 0.4039
H -1.2596 0.8055 1.7827
H -3.7679 -1.1570 -0.7072
H -3.5505 -0.6679 0.9729
H -3.6386 0.5511 -0.2974
H -1.2573 -2.9980 -0.3998
H 0.2922 -2.3040 0.0728
H -1.0115 -2.4519 1.2568
H -1.4854 -0.8895 -2.7199
H -1.3017 0.8230 -2.3430
H 0.0896 -0.2533 -2.2264
H 1.0382 2.0615 4.0574